## Bond dissociation enthalpies of NNc1ccno1 (calculated, gas phase, 298.15 K, machine-learned potential, ±1.8 kJ/mol)

{"bond": "N-N", "radicals_formed": "[NH2] (amino radical) + [NH]c1ccno1", "bond_dissociation_enthalpy_kj_per_mol": 208.0}
{"bond": "N-H", "radicals_formed": "N[N]c1ccno1 + [H] (hydrogen atom)", "bond_dissociation_enthalpy_kj_per_mol": 305.8}
{"bond": "N-H", "radicals_formed": "[NH]Nc1ccno1 + [H] (hydrogen atom)", "bond_dissociation_enthalpy_kj_per_mol": 347.3}
{"bond": "C-N", "radicals_formed": "[NH]N + [c]1ccno1", "bond_dissociation_enthalpy_kj_per_mol": 384.9}
{"bond": "C-H", "radicals_formed": "NNc1c[c]no1 + [H] (hydrogen atom)", "bond_dissociation_enthalpy_kj_per_mol": 485.3}
{"bond": "C-H", "radicals_formed": "NNc1[c]cno1 + [H] (hydrogen atom)", "bond_dissociation_enthalpy_kj_per_mol": 509.4}